Enthalpies of isomers, computed (gas phase, 298.15 K)

C12H19F3O (±0.7 kcal/mol)

isomer	relative enthalpy (kcal/mol)
C=C[C@H](C[C@H](C=C)C(C)(C)C)OC(F)(F)F	21.9
CC(=O)[C@@H]1CC[C@@]1(CC(C)(C)C)C(F)(F)F	9.1
O[C@@H]1CCCC[C@@H]2CCC[C@H]2[C@H]1C(F)(F)F	0.0

C5H9NO3 (±0.19 kcal/mol)

isomer	relative enthalpy (kcal/mol)
N[C@@H]1CO[C@@H](C(=O)O)C1	1.5
N[C@@H]1CO[C@H](C(=O)O)C1	0.0

C15H27NO5 (±0.3 kcal/mol)

isomer	relative enthalpy (kcal/mol)
CCO[C@@H]1C[C@@H](C[C@H](C)[N+](=O)[O-])C[C@@H](CCO)[C@@H]1C(C)=O	0.5
CCO[C@@H]1C[C@@H](C[C@H](C)[N+](=O)[O-])C[C@H](CCO)[C@@H]1C(C)=O	1.9
CCO[C@@H]1C[C@@H](C[C@@H](C)[N+](=O)[O-])C[C@@H](CCO)[C@@H]1C(C)=O	0.0
CCO[C@@H]1C[C@@H](C[C@@H](C)[N+](=O)[O-])C[C@H](CCO)[C@@H]1C(C)=O	2.9

C5H11FN4O (±0.2 kcal/mol)

isomer	relative enthalpy (kcal/mol)
NN[C@@]1(F)CCN[C@@H]1/C=N\O	0.7
NN[C@@]1(F)CCN[C@H]1/C=N/O	0.0
NN[C@@]1(F)CCN[C@@H]1/C=N/O	0.6
NN[C@@]1(F)CCN[C@H]1/C=N\O	0.2

C10H9F3N2 (±0.7 kcal/mol)

isomer	relative enthalpy (kcal/mol)
FC(F)(F)c1ccc([C@@H]2CCN=N2)cc1	29.4
NCc1c[nH]c2cc(C(F)(F)F)ccc12	0.0
N#C[C@@H](Cc1ccc(N)cc1)C(F)(F)F	5.0

C6H6N4O (±0.5 kcal/mol)

isomer	relative enthalpy (kcal/mol)
C=Cc1nnncc1/C=N/O	94.9
C=Cc1ncnc(C(N)=O)n1	0.0
OCc1nccc2nn[nH]c12	24.6
C#CCC(=O)Nc1c[nH]nn1	51.4